Conformers, calculated (isolated molecules, atoms numbered as in the SMILES, hydrogens last, from a machine-learned potential, ±0.1 kcal/mol)

N#Cc1cccc(NCN)c1:

{"conformer": "1", "shape": "C6-C7-N8-C9 -22°; C7-N8-C9-N10 -63°; N8-C9-N10-H18 58°", "relative_energy_kcal_per_mol": 0.00}
{"conformer": "2", "shape": "C6-C7-N8-C9 170°; C7-N8-C9-N10 85°; N8-C9-N10-H18 -63°", "relative_energy_kcal_per_mol": 0.63}
{"conformer": "3", "shape": "C6-C7-N8-C9 11°; C7-N8-C9-N10 -84°; N8-C9-N10-H18 -57°", "relative_energy_kcal_per_mol": 0.70}
{"conformer": "4", "shape": "C6-C7-N8-C9 -167°; C7-N8-C9-N10 175°; N8-C9-N10-H18 75°", "relative_energy_kcal_per_mol": 0.80}
{"conformer": "5", "shape": "C6-C7-N8-C9 18°; C7-N8-C9-N10 175°; N8-C9-N10-H18 -67°", "relative_energy_kcal_per_mol": 1.33}

C[Si](C)(C)n1nnc(Br)n1:

{"conformer": "1", "shape": "C1-Si2-N5-N6 -1°", "relative_energy_kcal_per_mol": 0.00}
{"conformer": "2", "shape": "C1-Si2-N5-N6 -180°", "relative_energy_kcal_per_mol": 0.38}

OCC[C@H]1NCN[C@H]2[C@H]1NC[C@H]2/C=N/c1ccncc1:

{"conformer": "1", "shape": "H21-O1-C2-C3 -171°; O1-C2-C3-C4 65°; C2-C3-C4-N5 62°; C11-C12-C13-N14 -132°; C13-N14-C15-C16 -133°; C3 on C4 axial; C12 on C8 equatorial; N10 on C9 equatorial", "relative_energy_kcal_per_mol": 0.00}
{"conformer": "2", "shape": "H21-O1-C2-C3 65°; O1-C2-C3-C4 64°; C2-C3-C4-N5 68°; C11-C12-C13-N14 -131°; C13-N14-C15-C16 -133°; C3 on C4 axial; C12 on C8 equatorial; N10 on C9 equatorial", "relative_energy_kcal_per_mol": 0.38}
{"conformer": "3", "shape": "H21-O1-C2-C3 62°; O1-C2-C3-C4 172°; C2-C3-C4-N5 145°; C11-C12-C13-N14 -131°; C13-N14-C15-C16 -132°; C3 on C4 axial; C12 on C8 equatorial; N10 on C9 equatorial", "relative_energy_kcal_per_mol": 1.55}
{"conformer": "4", "shape": "H21-O1-C2-C3 56°; O1-C2-C3-C4 -66°; C2-C3-C4-N5 64°; C11-C12-C13-N14 -126°; C13-N14-C15-C16 -134°; hydrogen bond O1-H···N5 2.08 Å", "relative_energy_kcal_per_mol": 1.99}
{"conformer": "5", "shape": "H21-O1-C2-C3 56°; O1-C2-C3-C4 -66°; C2-C3-C4-N5 64°; C11-C12-C13-N14 -124°; C13-N14-C15-C16 -52°; hydrogen bond O1-H···N5 2.08 Å", "relative_energy_kcal_per_mol": 2.55}

OCC[C@H]1NCN[C@H]2[C@H]1NC[C@H]2/C=N\c1ccncc1:

{"conformer": "1", "shape": "H21-O1-C2-C3 52°; O1-C2-C3-C4 -71°; C2-C3-C4-N5 58°; C11-C12-C13-N14 -137°; C13-N14-C15-C16 119°; C3 on C4 axial; C12 on C8 equatorial; N10 on C9 equatorial; hydrogen bond O1-H···N5 2.00 Å", "relative_energy_kcal_per_mol": 0.00}
{"conformer": "2", "shape": "H21-O1-C2-C3 76°; O1-C2-C3-C4 -33°; C2-C3-C4-N5 174°; C11-C12-C13-N14 -138°; C13-N14-C15-C16 119°; C3 on C4 axial; C12 on C8 equatorial; N10 on C9 equatorial; hydrogen bond O1-H···N10 2.20 Å", "relative_energy_kcal_per_mol": 4.27}
{"conformer": "3", "shape": "H21-O1-C2-C3 172°; O1-C2-C3-C4 -67°; C2-C3-C4-N5 148°; C11-C12-C13-N14 -137°; C13-N14-C15-C16 -66°; C3 on C4 axial; C12 on C8 equatorial; N10 on C9 equatorial", "relative_energy_kcal_per_mol": 4.76}
{"conformer": "4", "shape": "H21-O1-C2-C3 54°; O1-C2-C3-C4 -65°; C2-C3-C4-N5 66°; C11-C12-C13-N14 -108°; C13-N14-C15-C16 -106°; hydrogen bond O1-H···N5 2.09 Å", "relative_energy_kcal_per_mol": 5.78}
{"conformer": "5", "shape": "H21-O1-C2-C3 -33°; O1-C2-C3-C4 62°; C2-C3-C4-N5 -61°; C11-C12-C13-N14 -135°; C13-N14-C15-C16 -81°; hydrogen bond O1-H···N5 1.94 Å", "relative_energy_kcal_per_mol": 6.04}

OCC[C@H]1NCN[C@H]2[C@H]1NC[C@@H]2/C=N/c1ccncc1:

{"conformer": "1", "shape": "H21-O1-C2-C3 50°; O1-C2-C3-C4 -69°; C2-C3-C4-N5 59°; C11-C12-C13-N14 -124°; C13-N14-C15-C16 -51°; C3 on C4 axial; C12 on C8 equatorial; N10 on C9 equatorial; hydrogen bond O1-H···N5 1.98 Å", "relative_energy_kcal_per_mol": 0.00}
{"conformer": "2", "shape": "H21-O1-C2-C3 51°; O1-C2-C3-C4 -70°; C2-C3-C4-N5 58°; C11-C12-C13-N14 -128°; C13-N14-C15-C16 130°; C3 on C4 axial; C12 on C8 equatorial; N10 on C9 equatorial; hydrogen bond O1-H···N5 1.99 Å", "relative_energy_kcal_per_mol": 0.01}
{"conformer": "3", "shape": "H21-O1-C2-C3 -60°; O1-C2-C3-C4 84°; C2-C3-C4-N5 169°; C11-C12-C13-N14 12°; C13-N14-C15-C16 -132°; C3 on C4 axial; C12 on C8 equatorial; N10 on C9 equatorial; hydrogen bond O1-H···N10 1.83 Å", "relative_energy_kcal_per_mol": 0.90}
{"conformer": "4", "shape": "H21-O1-C2-C3 51°; O1-C2-C3-C4 -70°; C2-C3-C4-N5 58°; C11-C12-C13-N14 -22°; C13-N14-C15-C16 130°; C3 on C4 axial; C12 on C8 equatorial; N10 on C9 equatorial; hydrogen bond O1-H···N5 2.00 Å", "relative_energy_kcal_per_mol": 1.18}
{"conformer": "5", "shape": "H21-O1-C2-C3 -61°; O1-C2-C3-C4 71°; C2-C3-C4-N5 142°; C11-C12-C13-N14 -123°; C13-N14-C15-C16 55°; C3 on C4 axial; C12 on C8 equatorial; N10 on C9 equatorial; hydrogen bond O1-H···N10 2.22 Å", "relative_energy_kcal_per_mol": 2.82}

Cc1ccc(NC(=O)Nc2cccs2)cc1:

{"conformer": "1", "shape": "C4-C5-N6-C7 -171°; C5-N6-C7-O8 -1°; N6-C7-N9-C10 -11°; C7-N9-C10-C11 87°", "relative_energy_kcal_per_mol": 0.00}
{"conformer": "2", "shape": "C4-C5-N6-C7 63°; C5-N6-C7-O8 175°; N6-C7-N9-C10 -179°; C7-N9-C10-C11 -179°", "relative_energy_kcal_per_mol": 0.82}
{"conformer": "3", "shape": "C4-C5-N6-C7 18°; C5-N6-C7-O8 -3°; N6-C7-N9-C10 -180°; C7-N9-C10-C11 -179°", "relative_energy_kcal_per_mol": 1.81}
{"conformer": "4", "shape": "C4-C5-N6-C7 -61°; C5-N6-C7-O8 -175°; N6-C7-N9-C10 176°; C7-N9-C10-C11 5°", "relative_energy_kcal_per_mol": 1.86}
{"conformer": "5", "shape": "C4-C5-N6-C7 179°; C5-N6-C7-O8 -1°; N6-C7-N9-C10 179°; C7-N9-C10-C11 -1°", "relative_energy_kcal_per_mol": 2.84}